**Calculated reaction energies (isolated molecules, 298.15 K, ±0.6 kcal/mol)**

reaction: type; reaction enthalpy (kcal/mol); Gibbs energy of reaction (kcal/mol)
- NC=CC=CC1CO1 + hydrogen ([H][H]) = NC=CCCC1CO1: hydrogenation of the C=C bond; -23.1; -14.1
- NC=CC=CC1CO1 + hydrogen bromide (Br) = NC(Br)CC=CC1CO1: addition of hydrogen bromide to the C=C bond; -12.0; -0.9
- NC=CC=CC1CO1 + 1,3-butadiene (C=CC=C) = NC1CC=CCC1C=CC1CO1: Diels-Alder reaction with 1,3-butadiene; -31.2; -16.5
- NC=CC=CC1CO1 + ethylene (C=C) = NC1C=CC(C2CO2)CC1: Diels-Alder reaction with ethylene; -33.8; -19.6
- NC=CC=CC1CO1 + hydrogen ([H][H]) = NCCC=CC1CO1: hydrogenation of the C=C bond; -18.5; -9.9
- NC=CC=CC1CO1 + water (O) = NC=CC=CC(O)CO: opening of the epoxide with water; -21.5; -10.8
- NC=CC=CC1CO1 + hydrogen chloride (Cl) = NCC(Cl)C=CC1CO1: addition of hydrogen chloride to the C=C bond; -5.4; 5.2